# Geometry, calculated (isolated molecules, Å, at the energy minimum)

## N#Cc1cc(OCN2CCOC2)nc([N+](=O)[O-])c1OCNO, C11H13N5O6

Rotational constants (GHz): 0.541, 0.155, 0.134

35
N#Cc1cc(OCN2CCOC2)nc([N+](=O)[O-])c1OCNO
N 2.9306 -1.6355 3.8870
C 2.1767 -1.2224 3.1123
C 1.2146 -0.7312 2.1699
C 0.3575 -1.6104 1.5363
C -0.6085 -1.0764 0.6717
O -1.4410 -1.9394 0.0810
C -2.3620 -1.3759 -0.8709
N -1.6754 -0.9562 -2.0602
C -2.0715 0.3613 -2.5633
C -3.2594 0.0553 -3.4973
O -3.1721 -1.3482 -3.7582
C -1.9360 -1.7921 -3.2062
N -0.7377 0.2195 0.4601
C 0.1150 1.0313 1.0625
N -0.1106 2.4590 0.7646
O 0.8690 3.1215 0.4543
O -1.2553 2.8643 0.8342
C 1.1274 0.6556 1.9279
O 1.9000 1.5423 2.5963
C 3.1618 1.8498 1.9752
N 4.0064 0.6978 1.9341
O 4.7582 0.6099 3.1365
H 0.4071 -2.6741 1.7086
H -2.8750 -0.5391 -0.4028
H -3.0584 -2.1913 -1.0531
H -1.2395 0.7810 -3.1272
H -2.3110 1.0337 -1.7448
H -3.2000 0.6146 -4.4309
H -4.2216 0.2510 -3.0255
H -1.1327 -1.6618 -3.9356
H -2.0284 -2.8406 -2.9355
H 2.9840 2.1866 0.9551
H 3.5657 2.6478 2.5932
H 4.6946 0.8095 1.2003
H 4.4276 -0.1972 3.5504

## N#Cc1cc(OCO)nc(C(=O)O)c1, C8H6N2O4

Rotational constants (GHz): 0.796, 0.583, 0.343

20
N#Cc1cc(OCO)nc(C(=O)O)c1
N 4.0873 -2.2067 1.1578
C 3.0958 -1.6741 0.8882
C 1.8663 -1.0106 0.5542
C 0.9396 -1.6405 -0.2536
C -0.2467 -0.9473 -0.5435
O -1.1373 -1.5702 -1.3218
C -2.3904 -0.8848 -1.5071
O -2.2674 0.2683 -2.2492
N -0.5088 0.2669 -0.0939
C 0.4092 0.8586 0.6864
C 0.1183 2.2411 1.1771
O 0.8461 2.8440 1.9219
O -1.0284 2.7378 0.6935
C 1.6060 0.2760 1.0468
H 1.1010 -2.6303 -0.6511
H -2.8101 -0.6966 -0.5189
H -2.9927 -1.5888 -2.0679
H -1.8810 0.9290 -1.6626
H -1.1113 3.6246 1.0673
H 2.3046 0.8035 1.6765

## N#Cc1cc(S(=O)(=O)C/C=N\O)c(C=O)nn1, C8H6N4O4S

Rotational constants (GHz): 0.612, 0.362, 0.335

23
N#Cc1cc(S(=O)(=O)C/C=N\O)c(C=O)nn1
N -3.9012 -2.3901 -2.0170
C -3.1687 -1.5442 -1.7241
C -2.2425 -0.5234 -1.3099
C -1.5913 -0.6271 -0.0772
C -0.6999 0.3691 0.2431
S 0.0566 0.2793 1.8684
O -0.5597 -0.8463 2.5059
O -0.0061 1.5736 2.4606
C 1.7482 -0.1658 1.5373
C 1.8189 -1.5024 0.8736
N 1.9320 -1.7072 -0.3818
O 1.9717 -0.5102 -1.1034
C -0.5364 1.4041 -0.6893
C 0.4258 2.5478 -0.5909
O 1.4072 2.5430 0.1061
N -1.2273 1.4541 -1.8304
N -2.0731 0.4911 -2.1593
H -1.7829 -1.4462 0.6004
H 2.1906 -0.1942 2.5338
H 2.1855 0.6340 0.9483
H 1.7562 -2.4007 1.4704
H 2.1229 -0.8172 -2.0010
H 0.1733 3.3789 -1.2636

## N#Cc1cc(S(=O)(=O)COC(F)(F)F)ncc1C(F)(F)F, C9H4F6N2O3S

Rotational constants (GHz): 0.427, 0.168, 0.147

25
N#Cc1cc(S(=O)(=O)COC(F)(F)F)ncc1C(F)(F)F
N 1.9915 4.0235 1.2454
C 1.5338 3.1110 0.7008
C 0.9951 1.9541 0.0437
C 1.4605 0.6918 0.4036
C 0.9191 -0.3924 -0.2673
S 1.5032 -2.0368 0.1167
O 2.2392 -1.9406 1.3356
O 2.0651 -2.6282 -1.0529
C -0.0356 -2.8951 0.4031
O -0.6806 -2.2554 1.4911
C -2.0206 -2.4137 1.5192
F -2.6116 -1.8738 0.4512
F -2.4756 -1.8194 2.5992
F -2.3682 -3.6999 1.5481
N -0.0162 -0.3303 -1.2047
C -0.4658 0.8817 -1.5309
C 0.0102 2.0490 -0.9437
C -0.5310 3.3913 -1.3664
F -1.0654 4.0390 -0.3316
F 0.4359 4.1573 -1.8707
F -1.4750 3.2611 -2.2970
H 2.2042 0.5542 1.1737
H 0.2347 -3.9240 0.6391
H -0.6135 -2.8318 -0.5166
H -1.2335 0.9274 -2.2886

## N#Cc1cc(S(N)(=O)=O)[nH]n1, C4H4N4O2S

Rotational constants (GHz): 2.812, 0.536, 0.495

15
N#Cc1cc(S(N)(=O)=O)[nH]n1
N 2.7170 2.2170 2.9741
C 2.1368 1.7758 2.0756
C 1.4019 1.1883 1.0023
C 0.6854 -0.0234 1.0250
C 0.1706 -0.1135 -0.2468
S -0.8251 -1.3093 -1.0405
N -2.3277 -1.0123 -0.4884
O -0.4311 -2.5826 -0.5489
O -0.7849 -0.9490 -2.4210
N 0.5846 0.9829 -0.9225
N 1.3400 1.7927 -0.1904
H 0.5729 -0.7189 1.8357
H -2.7072 -1.7849 0.0371
H -2.9429 -0.6436 -1.1973
H 0.4096 1.1807 -1.8941

## N#Cc1cc(S[C@@H]2CN[C@H]2NS(=O)(=O)C2CCOCC2)no1, C12H16N4O4S2

Rotational constants (GHz): 0.462, 0.098, 0.085

38
N#Cc1cc(S[C@@H]2CN[C@H]2NS(=O)(=O)C2CCOCC2)no1
N 3.5329 -7.7196 -0.9593
C 3.2616 -6.5949 -0.9319
C 2.9188 -5.2162 -0.8701
C 2.3384 -4.4810 0.1071
C 2.2818 -3.1787 -0.4684
S 1.6372 -1.7584 0.2984
C 1.8421 -0.5796 -1.0341
C 3.2165 0.0482 -1.3303
N 2.5203 1.3512 -1.4661
C 1.3903 0.8462 -0.6787
N 0.0757 1.2479 -1.1015
S -0.6003 2.5866 -0.4123
O 0.4042 3.2731 0.3430
O -1.3273 3.2469 -1.4495
C -1.7541 1.8992 0.7528
C -2.3946 3.0283 1.5565
C -3.4228 2.4330 2.5063
O -4.4034 1.6844 1.8155
C -3.8262 0.5943 1.1253
C -2.8270 1.0576 0.0753
N 2.7906 -3.1571 -1.6789
O 3.1993 -4.4618 -1.9474
H 2.0034 -4.8070 1.0740
H 1.3587 -0.9492 -1.9351
H 3.7262 -0.2932 -2.2259
H 3.8788 -0.0198 -0.4649
H 2.9857 2.1620 -1.0792
H 1.4749 1.0436 0.3929
H -0.0302 1.2926 -2.1078
H -1.1414 1.2756 1.4119
H -2.8912 3.7202 0.8746
H -1.6382 3.5787 2.1152
H -3.9548 3.2173 3.0388
H -2.9223 1.7916 3.2441
H -4.6486 0.0545 0.6624
H -3.3326 -0.0756 1.8422
H -2.3824 0.1956 -0.4227
H -3.3400 1.6633 -0.6721